# Bond strengths, computed (gas phase, 298.15 K, ±2 kJ/mol)

## CC#C[SiH2]CCl

bond	radicals formed	bond dissociation enthalpy (kJ/mol)
C-Si	[C]#CC + [SiH2]CCl	544
C-C	methyl radical, [CH3] + [C]#C[SiH2]CCl	525
C-H	CC#C[SiH2][CH]Cl + hydrogen atom, [H]	397
Si-H	CC#C[SiH]CCl + hydrogen atom, [H]	385
C-H	[CH2]C#C[SiH2]CCl + hydrogen atom, [H]	380
C-Si	CC#C[SiH2] + [CH2]Cl	350
C-Cl	[CH2][SiH2]C#CC + chlorine atom, [Cl]	338

## CC#C[SiH2]Cc1ccc(C#N)cc1

bond	radicals formed	bond dissociation enthalpy (kJ/mol)
C-C	CC#C[SiH2]Cc1cc[c]cc1 + [C]#N	564
C-Si	[C]#CC + N#Cc1ccc(C[SiH2])cc1	545
C-C	methyl radical, [CH3] + [C]#C[SiH2]Cc1ccc(C#N)cc1	526
C-H	CC#C[SiH2]Cc1c[c]c(C#N)cc1 + hydrogen atom, [H]	478
C-H	CC#C[SiH2]Cc1[c]cc(C#N)cc1 + hydrogen atom, [H]	474
C-C	[CH2][SiH2]C#CC + N#Cc1cc[c]cc1	433
Si-H	CC#C[SiH]Cc1ccc(C#N)cc1 + hydrogen atom, [H]	383
C-H	[CH2]C#C[SiH2]Cc1ccc(C#N)cc1 + hydrogen atom, [H]	380
C-H	CC#C[SiH2][CH]c1ccc(C#N)cc1 + hydrogen atom, [H]	372
C-Si	CC#C[SiH2] + [CH2]c1ccc(C#N)cc1	317

## CC(=O)CC[SiH2]CF

bond	radicals formed	bond dissociation enthalpy (kJ/mol)
C-F	[CH2][SiH2]CCC(C)=O + fluorine atom, [F]	441
C-H	CC(=O)C[CH][SiH2]CF + hydrogen atom, [H]	409
C-H	[CH2]C(=O)CC[SiH2]CF + hydrogen atom, [H]	406
C-H	CC(=O)CC[SiH2][CH]F + hydrogen atom, [H]	402
Si-H	CC(=O)CC[SiH]CF + hydrogen atom, [H]	389
C-H	CC(=O)[CH]C[SiH2]CF + hydrogen atom, [H]	375
C-Si	[CH2]CC(C)=O + FC[SiH2]	374
C-C	methyl radical, [CH3] + O=[C]CC[SiH2]CF	360
C-Si	CC(=O)CC[SiH2] + [CH2]F	359
C-C	[CH2]C(C)=O + [CH2][SiH2]CF	348
C-C	acetyl radical, C[C]=O + [CH2]C[SiH2]CF	347

## CC(=O)CC[SiH2]c1ccc(Cl)cc1

bond	radicals formed	bond dissociation enthalpy (kJ/mol)
C-H	CC(=O)CC[SiH2]c1c[c]c(Cl)cc1 + hydrogen atom, [H]	477
C-H	CC(=O)CC[SiH2]c1[c]cc(Cl)cc1 + hydrogen atom, [H]	465
C-Si	CC(=O)CC[SiH2] + Clc1cc[c]cc1	429
C-H	CC(=O)C[CH][SiH2]c1ccc(Cl)cc1 + hydrogen atom, [H]	408
C-Cl	CC(=O)CC[SiH2]c1cc[c]cc1 + chlorine atom, [Cl]	406
C-H	[CH2]C(=O)CC[SiH2]c1ccc(Cl)cc1 + hydrogen atom, [H]	404
Si-H	CC(=O)CC[SiH]c1ccc(Cl)cc1 + hydrogen atom, [H]	387
C-H	CC(=O)[CH]C[SiH2]c1ccc(Cl)cc1 + hydrogen atom, [H]	373
C-Si	[CH2]CC(C)=O + [SiH2]c1ccc(Cl)cc1	365
C-C	methyl radical, [CH3] + O=[C]CC[SiH2]c1ccc(Cl)cc1	359
C-C	[CH2]C(C)=O + [CH2][SiH2]c1ccc(Cl)cc1	348
C-C	acetyl radical, C[C]=O + [CH2]C[SiH2]c1ccc(Cl)cc1	347

## CC(=O)C[SiH2]CC(C)C

bond	radicals formed	bond dissociation enthalpy (kJ/mol)
C-H	[CH2]C(C)C[SiH2]CC(C)=O + hydrogen atom, [H]	425
C-H	CC(=O)C[SiH2][CH]C(C)C + hydrogen atom, [H]	409
C-H	[CH2]C(=O)C[SiH2]CC(C)C + hydrogen atom, [H]	404
C-H	C[C](C)C[SiH2]CC(C)=O + hydrogen atom, [H]	399
C-H	CC(=O)[CH][SiH2]CC(C)C + hydrogen atom, [H]	397
Si-H	CC(=O)C[SiH]CC(C)C + hydrogen atom, [H]	387
C-Si	CC(=O)C[SiH2] + [CH2]C(C)C	370
C-C	C[CH]C[SiH2]CC(C)=O + methyl radical, [CH3]	361
C-C	[CH2][SiH2]CC(C)=O + isopropyl radical, C[CH]C	356
C-Si	[CH2]C(C)=O + CC(C)C[SiH2]	356
C-C	methyl radical, [CH3] + CC(C)C[SiH2]C[C]=O	353
C-C	acetyl radical, C[C]=O + [CH2][SiH2]CC(C)C	353

## CC(=O)C[SiH2]CCO

bond	radicals formed	bond dissociation enthalpy (kJ/mol)
O-H	CC(=O)C[SiH2]CC[O] + hydrogen atom, [H]	448
C-H	[CH2]C(=O)C[SiH2]CCO + hydrogen atom, [H]	413
C-H	CC(=O)C[SiH2][CH]CO + hydrogen atom, [H]	404
C-H	CC(=O)[CH][SiH2]CCO + hydrogen atom, [H]	401
C-O	[CH2]C[SiH2]CC(C)=O + hydroxyl radical, [OH]	399
Si-H	CC(=O)C[SiH]CCO + hydrogen atom, [H]	388
C-Si	CC(=O)C[SiH2] + [CH2]CO	386
C-H	CC(=O)C[SiH2]C[CH]O + hydrogen atom, [H]	386
C-Si	[CH2]C(C)=O + OCC[SiH2]	371
C-C	[CH2][SiH2]CC(C)=O + [CH2]O	367
C-C	acetyl radical, C[C]=O + [CH2][SiH2]CCO	365
C-C	methyl radical, [CH3] + O=[C]C[SiH2]CCO	359

## CC(=O)C[SiH2]F

bond	radicals formed	bond dissociation enthalpy (kJ/mol)
F-Si	CC(=O)C[SiH2] + fluorine atom, [F]	649
C-H	[CH2]C(=O)C[SiH2]F + hydrogen atom, [H]	404
Si-H	CC(=O)C[SiH]F + hydrogen atom, [H]	396
C-H	CC(=O)[CH][SiH2]F + hydrogen atom, [H]	395
C-Si	[CH2]C(C)=O + F[SiH2]	365
C-C	methyl radical, [CH3] + O=[C]C[SiH2]F	357
C-C	acetyl radical, C[C]=O + [CH2][SiH2]F	346

## CC(=O)C[SiH2]NC(C)=O

bond	radicals formed	bond dissociation enthalpy (kJ/mol)
N-Si	CC(=O)C[SiH2] + CC([NH])=O	481
N-H	CC(=O)C[SiH2][N]C(C)=O + hydrogen atom, [H]	463
C-N	CC(=O)C[SiH2][NH] + acetyl radical, C[C]=O	441
C-H	[CH2]C(=O)N[SiH2]CC(C)=O + hydrogen atom, [H]	411
C-H	[CH2]C(=O)C[SiH2]NC(C)=O + hydrogen atom, [H]	406
C-H	CC(=O)[CH][SiH2]NC(C)=O + hydrogen atom, [H]	399
Si-H	CC(=O)C[SiH]NC(C)=O + hydrogen atom, [H]	391
C-C	CC(=O)C[SiH2]N[C]=O + methyl radical, [CH3]	372
C-Si	[CH2]C(C)=O + CC(=O)N[SiH2]	364
C-C	methyl radical, [CH3] + CC(=O)N[SiH2]C[C]=O	354
C-C	acetyl radical, C[C]=O + [CH2][SiH2]NC(C)=O	353